**Calculated proton affinities (isolated molecules, 298.15 K, from a machine-learned potential, ±2 kJ/mol)**

**COC(=O)c1ccc(OC(C)=O)[nH]1**

{"ion_formed": "COC(=[OH+])c1ccc(OC(C)=O)[nH]1", "atom": "O", "proton_affinity_kj_per_mol": 886.8}
{"ion_formed": "COC(=O)c1ccc(OC(C)=[OH+])[nH]1", "atom": "O", "proton_affinity_kj_per_mol": 812.6}

**COC(=O)c1ccc(S)[nH]1**

{"ion_formed": "COC(=[OH+])c1ccc(S)[nH]1", "atom": "O", "proton_affinity_kj_per_mol": 864.3}
{"ion_formed": "COC(=O)c1ccc([SH2+])[nH]1", "atom": "S", "proton_affinity_kj_per_mol": 765.1}

**COC(=O)c1ccc(SC)[nH]1**

{"ion_formed": "COC(=[OH+])c1ccc(SC)[nH]1", "atom": "O", "proton_affinity_kj_per_mol": 879.7}
{"ion_formed": "COC(=O)c1ccc([SH+]C)[nH]1", "atom": "S", "proton_affinity_kj_per_mol": 819.3}

**COc1ccc(-c2ccccc2)[nH]1**

{"ion_formed": "C[OH+]c1ccc(-c2ccccc2)[nH]1", "atom": "O", "proton_affinity_kj_per_mol": 769.0}